**Enthalpies of homolysis of NC(=O)CC=CCS, calculated (gas phase, 298.15 K, from a machine-learned potential, ±1.9 kJ/mol)**

bond	radicals formed	enthalpy of homolysis (kJ/mol)
N-H	[NH]C(=O)CC=CCS + hydrogen atom, [H]	474.4
C-H	NC(=O)CC=[C]CS + hydrogen atom, [H]	457.1
C-H	NC(=O)C[C]=CCS + hydrogen atom, [H]	455.3
C-N	amino radical, [NH2] + O=[C]CC=CCS	413.5
C-C	[CH2]C(N)=O + [CH]=CCS	410.7
C-C	[CH]=CCC(N)=O + [CH2]S	400.6
S-H	NC(=O)CC=CC[S] + hydrogen atom, [H]	365.5
C-H	NC(=O)CC=C[CH]S + hydrogen atom, [H]	349.9
C-H	NC(=O)[CH]C=CCS + hydrogen atom, [H]	341.2
C-C	N[C]=O + [CH2]C=CCS	302.7
C-S	[CH2]C=CCC(N)=O + sulfanyl radical, [SH]	251.8